Computed bonds broken and formed (gas phase, 298.15 K, bond dissociation enthalpies in kJ/mol, machine-learned potential, ±2 kJ/mol)

N#CCCON=O + hydrogen peroxide (OO) -> N#CC(O)CON=O + water (O)
Broken: C-H in N#CCCON=O 395.3, O-O in hydrogen peroxide (OO) 209.5
Formed: C-O in N#CC(O)CON=O 358.4, H-O in water (O) 496.4
ΔH = 604.8 - 854.8 = -250.0 kJ/mol